## Reaction enthalpies from bond strengths (calculated, gas phase, 298.15 K, bond dissociation enthalpies in kJ/mol, from a machine-learned potential, ±2 kJ/mol)

OCCC1C=CNC=C1 + hydrogen fluoride (F) → FCC1C=CNC=C1 + methanol (CO); broken C-C in OCCC1C=CNC=C1 367.1, F-H in hydrogen fluoride (F) 570.3; formed C-F in FCC1C=CNC=C1 476.9, C-H in methanol (CO) 401.6; ΔH 937.4 - 878.5 = 58.9 kJ/mol

CC(=O)C1C=COC=C1 + hydrogen peroxide (OO) → O=C(O)C1C=COC=C1 + methanol (CO); broken C-C in CC(=O)C1C=COC=C1 352.7, O-O in hydrogen peroxide (OO) 209.5; formed C-O in O=C(O)C1C=COC=C1 453.5, C-O in methanol (CO) 384.1; ΔH 562.2 - 837.6 = -275.4 kJ/mol

CC1C=COC=C1 + hydrogen chloride (Cl) → ClCC1C=COC=C1 + hydrogen ([H][H]); broken C-H in CC1C=COC=C1 427.8, Cl-H in hydrogen chloride (Cl) 431.1; formed C-Cl in ClCC1C=COC=C1 359.3, H-H in hydrogen ([H][H]) 435.4; ΔH 858.9 - 794.7 = 64.2 kJ/mol

CCC1C=COC=C1 + hydrogen peroxide (OO) → OCCC1C=COC=C1 + water (O); broken C-H in CCC1C=COC=C1 424.1, O-O in hydrogen peroxide (OO) 209.5; formed C-O in OCCC1C=COC=C1 394.3, H-O in water (O) 496.4; ΔH 633.6 - 890.7 = -257.1 kJ/mol